**Geometry and vibrations of COC(=O)[C@H]1C=C(c2ccc(F)cc2)C1, C12H11FO2 (calculated, gas phase, Å, at the energy minimum)**

26
COC(=O)[C@H]1C=C(c2ccc(F)cc2)C1 C12H11FO2
C -0.885 -2.453 4.218
O -0.901 -2.481 2.787
C 0.128 -1.838 2.207
O 1.008 -1.300 2.829
C -0.013 -1.862 0.711
C -0.947 -0.798 0.160
C 0.026 -0.172 -0.529
C 0.088 0.988 -1.404
C 1.304 1.365 -1.976
C 1.390 2.471 -2.815
C 0.240 3.193 -3.067
F 0.309 4.264 -3.875
C -0.986 2.854 -2.517
C -1.054 1.747 -1.687
C 1.110 -1.135 -0.082
H -1.755 -3.018 4.531
H 0.027 -2.910 4.594
H -0.942 -1.429 4.575
H -0.236 -2.877 0.383
H -2.007 -0.638 0.298
H 2.193 0.787 -1.762
H 2.323 2.774 -3.265
H -1.857 3.449 -2.745
H -2.002 1.466 -1.250
H 1.884 -0.710 0.553
H 1.557 -1.736 -0.873

Frequencies (harmonic, cm-1): 22, 36, 38, 98, 110, 141, 160, 198, 242, 296, 320, 374, 391, 419, 439, 457, 480, 534, 614, 642, 652, 721, 766, 820, 829, 833, 856, 866, 917, 952, 959, 972, 977, 1032, 1037, 1048, 1085, 1111, 1132, 1174, 1185, 1191, 1206, 1212, 1229, 1266, 1267, 1304, 1320, 1336, 1375, 1444, 1476, 1478, 1496, 1509, 1547, 1633, 1652, 1672, 1794, 3064, 3066, 3080, 3130, 3149, 3180, 3189, 3190, 3207, 3217, 3218
Zero-point energy: 127.3 kcal/mol
Entropy at 298.15 K (vibrations below 60 cm^-1 counted as 60): 487.2 J/(mol K)
Rotational constants (GHz): 2.156, 0.217, 0.209